Computed conformers (gas phase, atoms numbered as in the SMILES, hydrogens last, from a machine-learned potential, ±0.4 kJ/mol)

COC(=O)CNC(=O)[C@@H](N)O

{"conformer": "1", "shape": "C1-O2-C3-O4 0°; O2-C3-C5-N6 178°; C3-C5-N6-C7 179°; C5-N6-C7-O8 0°; N6-C7-C9-N10 35°; hydrogen bond O11-H···O8 2.02 Å", "relative_energy_kj_per_mol": 0.00}
{"conformer": "2", "shape": "C1-O2-C3-O4 -1°; O2-C3-C5-N6 -172°; C3-C5-N6-C7 75°; C5-N6-C7-O8 12°; N6-C7-C9-N10 40°; hydrogen bond O11-H···O8 2.01 Å", "relative_energy_kj_per_mol": 0.11}
{"conformer": "3", "shape": "C1-O2-C3-O4 1°; O2-C3-C5-N6 178°; C3-C5-N6-C7 -95°; C5-N6-C7-O8 -11°; N6-C7-C9-N10 32°; hydrogen bond O11-H···O8 2.04 Å", "relative_energy_kj_per_mol": 3.31}
{"conformer": "4", "shape": "C1-O2-C3-O4 2°; O2-C3-C5-N6 5°; C3-C5-N6-C7 77°; C5-N6-C7-O8 7°; N6-C7-C9-N10 39°; hydrogen bond O11-H···O8 2.01 Å", "relative_energy_kj_per_mol": 5.79}

COC(=O)CNC(=O)[C@@H](N)P(C)C

{"conformer": "1", "shape": "C1-O2-C3-O4 0°; O2-C3-C5-N6 177°; C3-C5-N6-C7 -169°; C5-N6-C7-O8 -1°; N6-C7-C9-N10 -18°", "relative_energy_kj_per_mol": 0.00}
{"conformer": "2", "shape": "C1-O2-C3-O4 0°; O2-C3-C5-N6 -178°; C3-C5-N6-C7 -171°; C5-N6-C7-O8 -5°; N6-C7-C9-N10 172°; hydrogen bond N10-H···O8 2.19 Å", "relative_energy_kj_per_mol": 7.33}
{"conformer": "3", "shape": "C1-O2-C3-O4 0°; O2-C3-C5-N6 179°; C3-C5-N6-C7 -172°; C5-N6-C7-O8 2°; N6-C7-C9-N10 -20°", "relative_energy_kj_per_mol": 9.20}
{"conformer": "4", "shape": "C1-O2-C3-O4 -1°; O2-C3-C5-N6 -174°; C3-C5-N6-C7 72°; C5-N6-C7-O8 15°; N6-C7-C9-N10 24°; hydrogen bond N6-H···N10 2.13 Å", "relative_energy_kj_per_mol": 11.24}
{"conformer": "5", "shape": "C1-O2-C3-O4 1°; O2-C3-C5-N6 176°; C3-C5-N6-C7 -79°; C5-N6-C7-O8 -18°; N6-C7-C9-N10 -31°; hydrogen bond N6-H···N10 2.16 Å", "relative_energy_kj_per_mol": 12.86}

COC(=O)CNC(=O)[C@@H](N)SC

{"conformer": "1", "shape": "C1-O2-C3-O4 0°; O2-C3-C5-N6 -178°; C3-C5-N6-C7 -174°; C5-N6-C7-O8 -1°; N6-C7-C9-N10 -160°", "relative_energy_kj_per_mol": 0.00}
{"conformer": "2", "shape": "C1-O2-C3-O4 0°; O2-C3-C5-N6 -177°; C3-C5-N6-C7 -174°; C5-N6-C7-O8 -6°; N6-C7-C9-N10 147°", "relative_energy_kj_per_mol": 0.02}
{"conformer": "3", "shape": "C1-O2-C3-O4 -1°; O2-C3-C5-N6 -175°; C3-C5-N6-C7 75°; C5-N6-C7-O8 13°; N6-C7-C9-N10 -156°", "relative_energy_kj_per_mol": 2.48}
{"conformer": "4", "shape": "C1-O2-C3-O4 0°; O2-C3-C5-N6 -179°; C3-C5-N6-C7 -179°; C5-N6-C7-O8 -1°; N6-C7-C9-N10 -169°", "relative_energy_kj_per_mol": 5.73}
{"conformer": "5", "shape": "C1-O2-C3-O4 -1°; O2-C3-C5-N6 -180°; C3-C5-N6-C7 106°; C5-N6-C7-O8 6°; N6-C7-C9-N10 -20°", "relative_energy_kj_per_mol": 6.15}